# Bonds broken and formed (computed, gas phase, 298.15 K, bond dissociation enthalpies in kcal/mol, ±0.5 kcal/mol)

C#Cc1cc(C(F)(F)F)no1 + C → C#CC + FC(F)(F)c1ccon1; broken C-C in C#Cc1cc(C(F)(F)F)no1 144.9, C-H in C 104.7; formed C-C in C#CC 126.2, C-H in FC(F)(F)c1ccon1 119.9; ΔH 249.6 - 246.1 = 3.5 kcal/mol

C#Cc1cc(C(N)=O)no1 + F → C#Cc1cc(F)no1 + NC=O; broken C-C in C#Cc1cc(C(N)=O)no1 106.3, F-H in F 136.3; formed C-F in C#Cc1cc(F)no1 127.2, C-H in NC=O 93.8; ΔH 242.6 - 221.0 = 21.6 kcal/mol